Conformers, computed (gas phase, atoms numbered as in the SMILES, hydrogens last, ±0.1 kcal/mol)

CP(C)/C=C\C=C/C(F)(F)F

conformer: shape, energy above the lowest (kcal/mol)
1: C1-P2-C4-C5 131°; C4-C5-C6-C7 180°; C6-C7-C8-F9 180°, 0.00
2: C1-P2-C4-C5 -125°; C4-C5-C6-C7 178°; C6-C7-C8-F9 -59°, 0.01
3: C1-P2-C4-C5 -121°; C4-C5-C6-C7 72°; C6-C7-C8-F9 -106°, 5.23
4: C1-P2-C4-C5 52°; C4-C5-C6-C7 180°; C6-C7-C8-F9 0°, 6.15

CP(C)/C=C/C=C/C(N)=O

1: C1-P2-C4-C5 131°; C4-C5-C6-C7 -179°; C6-C7-C8-N9 -179°; C7-C8-N9-H21 175°, 0.00
2: C1-P2-C4-C5 129°; C4-C5-C6-C7 -180°; C6-C7-C8-N9 19°; C7-C8-N9-H21 172°, 1.49
3: C1-P2-C4-C5 -51°; C4-C5-C6-C7 180°; C6-C7-C8-N9 179°; C7-C8-N9-H21 178°, 3.00
4: C1-P2-C4-C5 -52°; C4-C5-C6-C7 -179°; C6-C7-C8-N9 21°; C7-C8-N9-H21 172°, 4.25